Electron affinities of radicals (computed, isolated molecules, 298.15 K, from a machine-learned potential, ±0.5 kcal/mol)

radical	anion	electron affinity (kcal/mol)
COC(=O)[N]C(=S)NN	COC(=O)[N-]C(=S)NN	73.5
COC(=O)NC(=S)[N]N	COC(=O)NC(=S)[N-]N	59.3
COC(=O)NC(=S)N[NH]	COC(=O)NC(=S)N[NH-]	38.0
CC([CH]S(C)(=O)=O)CF	CC([CH-]S(C)(=O)=O)CF	53.8
[CH2]S(=O)(=O)CC(C)CF	[CH2-]S(=O)(=O)CC(C)CF	55.8
O=C[CH]OC(=O)CC=O	O=C[CH-]OC(=O)CC=O	52.4
O=C[CH]C(=O)OCC=O	O=C[CH-]C(=O)OCC=O	74.5